Computed acidities (gas phase, 298.15 K, ±1.8 kJ/mol)

C=C=CC(C)=O:

| ion formed | atom | deprotonation enthalpy (kJ/mol) |
| --- | --- | --- |
| C=C=CC([CH2-])=O | C | 1532.5 |

C=C=CC(N)=O:

| ion formed | atom | deprotonation enthalpy (kJ/mol) |
| --- | --- | --- |
| C=C=CC([NH-])=O | N | 1504.9 |